Computed geometry and vibrations of C=CO[C@H](/C=C\N(C)C)CCO, C9H17NO2 (gas phase, Å, at the energy minimum)

29
C9H17NO2
C 2.4267 -1.4831 -0.5827
C 2.8278 -0.6241 0.3561
O 2.1089 0.3367 0.9809
C 0.7174 0.4389 0.6417
C 0.5684 1.1207 -0.6856
C -0.3749 1.0073 -1.6374
N -1.5376 0.2578 -1.7118
C -1.9450 -0.1071 -3.0546
C -1.8102 -0.7738 -0.7349
C 0.0926 1.2454 1.7721
C 0.0686 0.4913 3.0816
O -0.8083 -0.6214 2.9111
H 3.1433 -2.1969 -0.9563
H 1.4348 -1.4832 -1.0030
H 3.8427 -0.6294 0.7293
H 0.3017 -0.5670 0.6462
H 1.3253 1.8725 -0.8728
H -0.2587 1.6490 -2.5025
H -3.0005 -0.3734 -3.0528
H -1.3746 -0.9581 -3.4478
H -1.8042 0.7392 -3.7232
H -2.8307 -1.1234 -0.8821
H -1.1394 -1.6373 -0.8305
H -1.7333 -0.3817 0.2752
H -0.9280 1.5105 1.4933
H 0.6551 2.1734 1.8862
H -0.2949 1.1421 3.8806
H 1.0753 0.1532 3.3357
H -0.7483 -1.1780 3.6881

Harmonic vibrations (cm^-1): 24, 48, 70, 76, 113, 153, 166, 182, 219, 234, 247, 248, 272, 320, 349, 382, 421, 466, 521, 553, 616, 707, 727, 750, 792, 824, 843, 923, 948, 965, 989, 1008, 1032, 1082, 1086, 1098, 1116, 1127, 1135, 1174, 1203, 1237, 1254, 1262, 1292, 1301, 1334, 1354, 1379, 1405, 1408, 1445, 1448, 1452, 1460, 1470, 1488, 1493, 1510, 1516, 1528, 1533, 1677, 1707, 2975, 2977, 3021, 3052, 3070, 3082, 3089, 3099, 3110, 3130, 3149, 3155, 3175, 3179, 3197, 3276, 3862
Zero-point energy: 159.8 kcal/mol
Entropy at 298.15 K (vibrations below 60 cm^-1 counted as 60): 497.1 J/(mol K)
Rotational constants (GHz): 1.062, 0.628, 0.488